Proton affinities (calculated, isolated molecules, 298.15 K, machine-learned potential, ±0.5 kcal/mol)

O=CN(Br)C(=O)O:

ion formed,atom,proton affinity (kcal/mol)
O=C(O)N(Br)C=[OH+],O,192.6
O=CN(Br)C(O)=[OH+],O,191.8

C=CC(CC(=O)O)CC(C=C)Cc1ccccc1:

ion formed,atom,proton affinity (kcal/mol)
C=CC(CC(O)=[OH+])CC(C=C)Cc1ccccc1,O,207.1

C#CCC(=O)OCBr:

ion formed,atom,proton affinity (kcal/mol)
C#CCC(=[OH+])OCBr,O,193.8
C#CCC(=O)[OH+]CBr,O,174.9